**Electron affinities of radicals, calculated (gas phase, 298.15 K, ±1.8 kJ/mol)**

radical: anion | electron affinity (kJ/mol)
- C=CN1CC[N]CC1: C=CN1CC[N-]CC1 | 105
- CCCC=C[S]: CCCC=C[S-] | 207